One bond to hydrogen stretched or pressed, computed positions (Å) and forces (meV/Å, ±9). Atoms in the order of the SMILES, hydrogens last

| molecule | bond | relaxed length (Å) | length (Å) | force on H, away from its neighbour (meV/Å) | energy above the relaxed shape (meV) |
| --- | --- | --- | --- | --- | --- |
| O=CC1=C[C@@H]1CCO | C5–H11 | 1.089 | 0.958 | 6355 | 364 |

O=CC1=C[C@@H]1CCO

| atom | x (Å) | y (Å) | z (Å) | Fx (meV/Å) | Fy (meV/Å) | Fz (meV/Å) |
| --- | --- | --- | --- | --- | --- | --- |
| O1 | 1.410 | -2.230 | -0.384 | -3 | -10 | 8 |
| C2 | 0.306 | -2.365 | 0.104 | -11 | 38 | 4 |
| C3 | -0.454 | -1.245 | 0.631 | -40 | -100 | -21 |
| C4 | -1.559 | -0.779 | 1.140 | -55 | -87 | -19 |
| C5 | -0.458 | 0.228 | 0.925 | -3039 | -1685 | -5030 |
| C6 | -0.515 | 1.260 | -0.177 | -70 | -52 | -99 |
| C7 | 0.849 | 1.510 | -0.806 | 5 | 4 | 6 |
| O8 | 1.295 | 0.435 | -1.606 | -3 | -14 | 26 |
| H9 | -0.168 | -3.354 | 0.171 | -2 | 2 | -4 |
| H10 | -2.572 | -0.940 | 1.462 | 21 | 5 | -9 |
| H11 | 0.026 | 0.514 | 1.701 | 3190 | 1854 | 5175 |
| H12 | -1.204 | 0.933 | -0.958 | 2 | 23 | -7 |
| H13 | -0.893 | 2.201 | 0.232 | -3 | 3 | 1 |
| H14 | 1.579 | 1.746 | -0.023 | 8 | 4 | -3 |
| H15 | 0.792 | 2.372 | -1.469 | 5 | 1 | -2 |
| H16 | 1.500 | -0.325 | -1.049 | -4 | 18 | -26 |